## Conformers of C#C[C@@H]1CCCC[C@@H]1C(=O)O, computed (isolated molecules, atoms numbered as in the SMILES, hydrogens last, from a machine-learned potential, ±0.1 kcal/mol)

| conformer | shape | energy above the lowest (kcal/mol) |
| --- | --- | --- |
| 1 | C7-C8-C9-O10 -1°; C8-C9-O11-H23 179°; C2 on C3 axial; C9 on C8 equatorial | 0.00 |
| 2 | C7-C8-C9-O10 -179°; C8-C9-O11-H23 -180°; C2 on C3 axial; C9 on C8 equatorial | 0.86 |
| 3 | C7-C8-C9-O10 -79°; C8-C9-O11-H23 -178°; C2 on C3 equatorial; C9 on C8 axial | 1.54 |
| 4 | C7-C8-C9-O10 101°; C8-C9-O11-H23 -180°; C2 on C3 equatorial; C9 on C8 axial | 2.86 |
| 5 | C7-C8-C9-O10 100°; C8-C9-O11-H23 -6°; C2 on C3 axial; C9 on C8 equatorial | 3.52 |